## Reaction enthalpies from bond strengths (calculated, isolated molecules, 298.15 K, bond dissociation enthalpies in kJ/mol, machine-learned potential, ±2 kJ/mol)

C#CCC(=O)N(C)CC1CC1 + C (methane) → CC(=O)N(C)CC1CC1 + C#CC (propyne); broken C-C in C#CCC(=O)N(C)CC1CC1 305.4, C-H in C (methane) 438.0; formed C-C in CC(=O)N(C)CC1CC1 359.3, C-H in C#CC (propyne) 382.9; ΔH 743.4 - 742.2 = 1.2 kJ/mol